Isomers of C23H32O (calculated, gas phase, 298.15 K, ±0.3 kcal/mol):

isomer,enthalpy above the lowest of these (kcal/mol)
COc1cccc(C#C[C@H]2CCCCC[C@@H]3CCCCCC[C@@H]32)c1,0.0
COc1cccc(C#C[C@H]2CCCCC[C@H]3CCCCCC[C@H]32)c1,0.2
COc1cccc(C#C[C@H]2CCCCC[C@@H]3CCCCCC[C@H]32)c1,0.3
COc1cccc(C#C[C@H]2CCCCC[C@H]3CCCCCC[C@@H]32)c1,1.9